Computed positions (Å), relaxed molecules. Atoms in no particular order

atom x y z
N1 1.222 0.090 0.839
H2 -3.300 -1.824 -0.951
H3 -1.595 -1.777 0.992
H4 2.392 -0.738 2.354
O5 -2.203 1.339 0.103
C6 1.484 0.885 -1.514
O7 -1.369 0.035 -1.806
H8 1.714 2.017 0.290
S9 -1.942 0.050 -0.485
Cl10 3.261 0.702 -1.698
C11 2.519 -0.127 1.464
H12 1.026 -0.034 -1.859
H13 1.187 1.697 -2.170
H14 -3.916 -0.860 0.437
C15 0.249 -0.817 1.051
H16 0.063 1.553 -0.075
C17 -3.473 -0.828 -0.553
C18 -1.027 -0.947 0.601
H19 2.936 0.834 1.761
H20 3.223 -0.611 0.789
H21 0.554 -1.594 1.742
H22 -4.098 -0.252 -1.230
C23 1.093 1.202 -0.083

Bonds of each atom but hydrogen, with their lengths:
N1: C11 1.456, C15 1.347, C23 1.450
O5: S9 1.441
C6: Cl10 1.796, H12 1.083, H13 1.085, C23 1.517
O7: S9 1.440
S9: O5 1.441, O7 1.440, C17 1.766, C18 1.735
Cl10: C6 1.796
C11: N1 1.456, H4 1.087, H19 1.089, H20 1.089
C15: N1 1.347, C18 1.359, H21 1.084
C17: H2 1.086, S9 1.766, H14 1.085, H22 1.087
C18: H3 1.079, S9 1.735, C15 1.359
C23: N1 1.450, C6 1.517, H8 1.090, H16 1.088

Double bonds: O5=S9, O7=S9, C15=C18

SMILES: CN(/C=C\S(C)(=O)=O)CCCl

Atoms in the order of the SMILES: C11, N1, C15, C18, S9, C17, O5, O7, C23, C6, Cl10

---

atom x y z
O1 0.522 -0.004 0.079
N2 2.694 1.807 2.146
H3 0.051 0.490 3.256
C4 0.117 -0.373 1.306
S5 -0.482 -1.808 1.745
C6 0.278 0.804 2.242
C7 1.625 1.371 2.185
O8 -0.897 -1.051 -1.448
F9 -0.511 0.005 -3.371
H10 -0.436 1.574 1.945
H11 1.091 -0.574 -1.746
H12 0.691 -1.931 -0.621
F13 -2.519 -0.401 -2.706
F14 -1.341 1.117 -1.737
C15 0.424 -0.941 -0.973
C16 -1.307 -0.088 -2.303

Bonds of each atom but hydrogen, with their lengths:
O1: C4 1.344, C15 1.412
N2: C7 1.155
C4: O1 1.344, S5 1.616, C6 1.512
S5: C4 1.616
C6: H3 1.086, C4 1.512, C7 1.463, H10 1.091
C7: N2 1.155, C6 1.463
O8: C15 1.408, C16 1.351
F9: C16 1.335
F13: C16 1.315
F14: C16 1.332
C15: O1 1.412, O8 1.408, H11 1.085, H12 1.084
C16: O8 1.351, F9 1.335, F13 1.315, F14 1.332

Double bond: C4=S5
Triple bond: N2#C7

SMILES: N#CCC(=S)OCOC(F)(F)F

Atoms in the order of the SMILES: N2, C7, C6, C4, S5, O1, C15, O8, C16, F14, F9, F13

---

atom x y z
H1 1.825 -3.864 1.897
O2 1.115 3.620 -1.496
Cl3 0.388 -5.335 -0.058
H4 1.721 -1.475 2.533
C5 1.084 -1.848 1.742
N6 -1.619 3.216 -1.403
C7 -1.339 1.901 -1.281
C8 -0.617 -1.474 0.081
C9 0.323 -3.662 0.382
C10 0.104 1.529 0.715
C11 1.205 2.445 -1.227
C12 1.150 -3.189 1.393
H13 -1.329 -0.825 -0.411
C14 -0.564 -2.818 -0.271
O15 -2.154 1.017 -1.472
C16 0.067 1.544 -0.796
H17 -1.215 -3.210 -1.038
H18 -0.861 3.876 -1.443
H19 2.188 1.949 -1.233
H20 0.278 0.617 2.561
H21 -2.524 3.456 -1.769
H22 0.079 2.504 1.187
H23 0.277 0.543 -1.167
C24 0.221 -0.968 1.081
C25 0.195 0.444 1.494

Bonds of each atom but hydrogen, with their lengths:
O2: C11 1.209
Cl3: C9 1.731
C5: H4 1.082, C12 1.387, C24 1.399
N6: C7 1.350, H18 1.006, H21 1.005
C7: N6 1.350, O15 1.217, C16 1.530
C8: H13 1.082, C14 1.390, C24 1.399
C9: Cl3 1.731, C12 1.389, C14 1.388
C10: C16 1.512, H22 1.084, C25 1.339
C11: O2 1.209, C16 1.514, H19 1.101
C12: H1 1.079, C5 1.387, C9 1.389
C14: C8 1.390, C9 1.388, H17 1.080
O15: C7 1.217
C16: C7 1.530, C10 1.512, C11 1.514, H23 1.088
C24: C5 1.399, C8 1.399, C25 1.471
C25: C10 1.339, H20 1.084, C24 1.471

Double bonds: O2=C11, C7=O15, C10=C25
Aromatic bonds: C5:C12, C5:C24, C8:C14, C8:C24, C9:C12, C9:C14

SMILES: NC(=O)[C@@H](C=O)/C=C\c1ccc(Cl)cc1

Atoms in the order of the SMILES: N6, C7, O15, C16, C11, O2, C10, C25, C24, C5, C12, C9, Cl3, C14, C8